Reaction enthalpies from bond strengths (computed, isolated molecules, 298.15 K, bond dissociation enthalpies in kcal/mol, machine-learned potential, ±0.5 kcal/mol):

C=CC1CC(Br)OC1=O + hydrogen bromide (Br) → bromine (BrBr) + C=CC1CCOC1=O; broken Br-C in C=CC1CC(Br)OC1=O 69.0, Br-H in hydrogen bromide (Br) 87.2; formed Br-Br in bromine (BrBr) 46.0, C-H in C=CC1CCOC1=O 97.4; ΔH 156.2 - 143.4 = 12.8 kcal/mol

O=C1OC(F)CC1S + methane (C) → fluoromethane (CF) + O=C1OCCC1S; broken F-C in O=C1OC(F)CC1S 117.6, C-H in methane (C) 104.7; formed F-C in fluoromethane (CF) 110.3, C-H in O=C1OCCC1S 97.9; ΔH 222.3 - 208.2 = 14.1 kcal/mol

C[Si](C)(C)CC(O)C=O + hydrogen peroxide (OO) → water (O) + C[Si](C)(C)C(O)C(O)C=O; broken H-C in C[Si](C)(C)CC(O)C=O 97.5, O-O in hydrogen peroxide (OO) 50.1; formed H-O in water (O) 118.6, C-O in C[Si](C)(C)C(O)C(O)C=O 89.3; ΔH 147.6 - 207.9 = -60.3 kcal/mol